## Computed conformers (gas phase, atoms numbered as in the SMILES, hydrogens last, ±0.004 eV)

### CC(C)(C)/C=N\OC(=O)CCc1ccccc1

| conformer | shape | relative energy (eV) |
| --- | --- | --- |
| 1 | C1-C2-C5-N6 61°; C5-N6-O7-C8 -162°; N6-O7-C8-O9 5°; O7-C8-C10-C11 -119°; C8-C10-C11-C12 64° | 0.000 |
| 2 | C1-C2-C5-N6 61°; C5-N6-O7-C8 -180°; N6-O7-C8-O9 -176°; O7-C8-C10-C11 171°; C8-C10-C11-C12 -76° | 0.043 |
| 3 | C1-C2-C5-N6 179°; C5-N6-O7-C8 175°; N6-O7-C8-O9 -4°; O7-C8-C10-C11 150°; C8-C10-C11-C12 -71° | 0.054 |
| 4 | C1-C2-C5-N6 62°; C5-N6-O7-C8 179°; N6-O7-C8-O9 -180°; O7-C8-C10-C11 80°; C8-C10-C11-C12 178° | 0.068 |
| 5 | C1-C2-C5-N6 62°; C5-N6-O7-C8 179°; N6-O7-C8-O9 -2°; O7-C8-C10-C11 177°; C8-C10-C11-C12 180° | 0.079 |

### CC(C)(C)/C=N/OC(=O)CO

| conformer | shape | relative energy (eV) |
| --- | --- | --- |
| 1 | C1-C2-C5-N6 121°; C5-N6-O7-C8 180°; N6-O7-C8-O9 179°; O7-C8-C10-O11 -179°; C8-C10-O11-H24 -1°; hydrogen bond O11-H···O9 2.04 Å | 0.000 |
| 2 | C1-C2-C5-N6 0°; C5-N6-O7-C8 -178°; N6-O7-C8-O9 1°; O7-C8-C10-O11 -179°; C8-C10-O11-H24 -2°; hydrogen bond O11-H···O9 2.08 Å | 0.034 |
| 3 | C1-C2-C5-N6 -118°; C5-N6-O7-C8 -160°; N6-O7-C8-O9 7°; O7-C8-C10-O11 -174°; C8-C10-O11-H24 -5°; hydrogen bond O11-H···O9 2.08 Å | 0.041 |
| 4 | C1-C2-C5-N6 122°; C5-N6-O7-C8 175°; N6-O7-C8-O9 -175°; O7-C8-C10-O11 57°; C8-C10-O11-H24 -67°; hydrogen bond O11-H···N6 2.06 Å | 0.121 |

### CC(C)(C)/C=N/OC(=O)COC(F)(F)F

| conformer | shape | relative energy (eV) |
| --- | --- | --- |
| 1 | C1-C2-C5-N6 121°; C5-N6-O7-C8 -179°; N6-O7-C8-O9 -179°; O7-C8-C10-O11 -178°; C8-C10-O11-C12 -97° | 0.000 |
| 2 | C1-C2-C5-N6 121°; C5-N6-O7-C8 180°; N6-O7-C8-O9 180°; O7-C8-C10-O11 -180°; C8-C10-O11-C12 -180° | 0.002 |
| 3 | C1-C2-C5-N6 122°; C5-N6-O7-C8 -174°; N6-O7-C8-O9 5°; O7-C8-C10-O11 18°; C8-C10-O11-C12 88° | 0.028 |
| 4 | C1-C2-C5-N6 -121°; C5-N6-O7-C8 179°; N6-O7-C8-O9 -1°; O7-C8-C10-O11 176°; C8-C10-O11-C12 174° | 0.041 |
| 5 | C1-C2-C5-N6 121°; C5-N6-O7-C8 178°; N6-O7-C8-O9 -1°; O7-C8-C10-O11 -15°; C8-C10-O11-C12 175° | 0.043 |

### CC(C)(C)/C=N\OC(=O)COC(F)(F)F

| conformer | shape | relative energy (eV) |
| --- | --- | --- |
| 1 | C1-C2-C5-N6 62°; C5-N6-O7-C8 177°; N6-O7-C8-O9 179°; O7-C8-C10-O11 180°; C8-C10-O11-C12 97° | 0.000 |
| 2 | C1-C2-C5-N6 61°; C5-N6-O7-C8 179°; N6-O7-C8-O9 180°; O7-C8-C10-O11 180°; C8-C10-O11-C12 178° | 0.004 |
| 3 | C1-C2-C5-N6 -179°; C5-N6-O7-C8 178°; N6-O7-C8-O9 -2°; O7-C8-C10-O11 -19°; C8-C10-O11-C12 -89° | 0.030 |
| 4 | C1-C2-C5-N6 61°; C5-N6-O7-C8 179°; N6-O7-C8-O9 -1°; O7-C8-C10-O11 -10°; C8-C10-O11-C12 178° | 0.039 |

### CC(C)(C)CC(=O)O/N=C\C(F)F

| conformer | shape | relative energy (eV) |
| --- | --- | --- |
| 1 | C1-C2-C5-C6 56°; C2-C5-C6-O7 82°; C5-C6-O8-N9 176°; C6-O8-N9-C10 -175°; N9-C10-C11-F12 -165° | 0.000 |
| 2 | C1-C2-C5-C6 177°; C2-C5-C6-O7 82°; C5-C6-O8-N9 -179°; C6-O8-N9-C10 -169°; N9-C10-C11-F12 159° | 0.003 |
| 3 | C1-C2-C5-C6 -176°; C2-C5-C6-O7 -78°; C5-C6-O8-N9 -176°; C6-O8-N9-C10 179°; N9-C10-C11-F12 115° | 0.010 |
| 4 | C1-C2-C5-C6 55°; C2-C5-C6-O7 76°; C5-C6-O8-N9 175°; C6-O8-N9-C10 177°; N9-C10-C11-F12 125° | 0.011 |
| 5 | C1-C2-C5-C6 -180°; C2-C5-C6-O7 0°; C5-C6-O8-N9 180°; C6-O8-N9-C10 180°; N9-C10-C11-F12 -122° | 0.026 |

### CC(C)(C)CC(=O)O/N=C/C(N)=O

| conformer | shape | relative energy (eV) |
| --- | --- | --- |
| 1 | C1-C2-C5-C6 -56°; C2-C5-C6-O7 -77°; C5-C6-O8-N9 -176°; C6-O8-N9-C10 -180°; N9-C10-C11-N12 0° | 0.000 |
| 2 | C1-C2-C5-C6 -61°; C2-C5-C6-O7 1°; C5-C6-O8-N9 -180°; C6-O8-N9-C10 180°; N9-C10-C11-N12 -1° | 0.016 |